Bond strengths, computed (gas phase, 298.15 K, machine-learned potential, ±0.5 kcal/mol):

C#CC=CCC1CO1:

bond	radicals formed	bond dissociation enthalpy (kcal/mol)
C-C	[C]#C + [CH]=CCC1CO1	139.0
C-H	[C]#CC=CCC1CO1 + [H]	130.1
C-H	C#CC=[C]CC1CO1 + [H]	110.5
C-H	C#CC=CCC1[CH]O1 + [H]	104.0
C-H	C#CC=CC[C]1CO1 + [H]	102.6
C-H	C#C[C]=CCC1CO1 + [H]	102.4
C-C	[CH]=CC#C + [CH2]C1CO1	101.6
C-H	C#CC=C[CH]C1CO1 + [H]	81.8
C-C	C#CC=C[CH2] + [CH]1CO1	77.9

OCc1ccc(Cl)s1:

bond	radicals formed	bond dissociation enthalpy (kcal/mol)
C-H	OCc1c[c]c(Cl)s1 + [H]	117.1
C-H	OCc1[c]cc(Cl)s1 + [H]	115.4
O-H	[O]Cc1ccc(Cl)s1 + [H]	106.4
C-C	[CH2]O + Clc1cc[c]s1	104.3
C-Cl	OCc1cc[c]s1 + [Cl]	97.7
C-H	O[CH]c1ccc(Cl)s1 + [H]	82.4
C-O	[OH] + [CH2]c1ccc(Cl)s1	78.2

CC(=O)NCC(=O)NCc1ccccc1:

bond	radicals formed	bond dissociation enthalpy (kcal/mol)
C-H	CC(=O)NCC(=O)NCc1[c]cccc1 + [H]	113.5
C-H	CC(=O)NCC(=O)NCc1cc[c]cc1 + [H]	112.7
C-H	CC(=O)NCC(=O)NCc1c[c]ccc1 + [H]	112.4
N-H	CC(=O)NCC(=O)[N]Cc1ccccc1 + [H]	110.3
N-H	CC(=O)[N]CC(=O)NCc1ccccc1 + [H]	109.3
C-N	CC(=O)NC[C]=O + [NH]Cc1ccccc1	101.3
C-H	[CH2]C(=O)NCC(=O)NCc1ccccc1 + [H]	98.9
C-N	C[C]=O + [NH]CC(=O)NCc1ccccc1	96.8
C-C	[CH2]NC(=O)CNC(C)=O + [c]1ccccc1	96.3
C-N	CC([NH])=O + [CH2]C(=O)NCc1ccccc1	95.0
C-C	[CH3] + O=[C]NCC(=O)NCc1ccccc1	90.7
C-N	CC(=O)NCC([NH])=O + [CH2]c1ccccc1	86.4
C-H	CC(=O)N[CH]C(=O)NCc1ccccc1 + [H]	85.9
C-H	CC(=O)NCC(=O)N[CH]c1ccccc1 + [H]	84.5
C-C	[CH2]NC(C)=O + O=[C]NCc1ccccc1	84.4

C#CCC(=O)c1cccc(C=C)c1:

bond	radicals formed	bond dissociation enthalpy (kcal/mol)
C-H	[C]#CCC(=O)c1cccc(C=C)c1 + [H]	133.7
C-C	[C]#C + [CH2]C(=O)c1cccc(C=C)c1	118.0
C-C	C#CCC(=O)c1c[c]ccc1 + [CH]=C	116.2
C-H	C#CCC(=O)c1c[c]cc(C=C)c1 + [H]	112.8
C-H	C#CCC(=O)c1[c]ccc(C=C)c1 + [H]	112.7
C-H	C#CCC(=O)c1cc[c]c(C=C)c1 + [H]	112.4
C-H	C#CCC(=O)c1[c]c(C=C)ccc1 + [H]	111.3
C-H	[CH]=Cc1cccc(C(=O)CC#C)c1 + [H]	111.0
C-H	C#CCC(=O)c1cccc([C]=C)c1 + [H]	103.7
C-C	C#CC[C]=O + C=Cc1c[c]ccc1	98.9
C-H	C#C[CH]C(=O)c1cccc(C=C)c1 + [H]	85.7
C-C	C#C[CH2] + C=Cc1cccc([C]=O)c1	71.6